# Isomers, computed (isolated molecules, 298.15 K, machine-learned potential, ±0.3 kcal/mol)

## C14H24N2O2

isomer	relative enthalpy (kcal/mol)
CC(=O)[C@@H]1CCCO[C@H](/N=N/C2CCCCC2)C1	1.3
CC(=O)[C@@H]1CCCO[C@@H](/N=N/C2CCCCC2)C1	0.0

## C9H7N5O4

isomer	relative enthalpy (kcal/mol)
Nc1nc(O)cnc1/C=C(\C(=O)O)c1ncon1	0.4
Nc1nc(O)cnc1/C=C(/C(=O)O)c1ncon1	0.0